## Conformers, computed (isolated molecules, atoms numbered as in the SMILES, hydrogens last, from a machine-learned potential, ±0.4 kJ/mol)

### C[C@H]1CCC[C@@H](Cn2cnnn2)[C@H](N(C)C)C1

{"conformer": "1", "shape": "C5-C6-C7-N8 -69°; C6-C7-N8-C9 -80°; C6-C13-N14-C15 -79°", "delta_e_kj_per_mol": 0.00}
{"conformer": "2", "shape": "C5-C6-C7-N8 -64°; C6-C7-N8-C9 117°; C6-C13-N14-C15 -77°", "delta_e_kj_per_mol": 0.13}
{"conformer": "3", "shape": "C5-C6-C7-N8 53°; C6-C7-N8-C9 -96°; C6-C13-N14-C15 153°", "delta_e_kj_per_mol": 0.40}
{"conformer": "4", "shape": "C5-C6-C7-N8 -150°; C6-C7-N8-C9 -108°; C6-C13-N14-C15 -73°", "delta_e_kj_per_mol": 2.10}
{"conformer": "5", "shape": "C5-C6-C7-N8 -68°; C6-C7-N8-C9 -78°; C6-C13-N14-C15 155°", "delta_e_kj_per_mol": 3.60}

### C[C@H]1CCC[C@@H](Cn2cnnn2)[C@@H](N(C)C)C1

{"conformer": "1", "shape": "C5-C6-C7-N8 -63°; C6-C7-N8-C9 114°; C6-C13-N14-C15 -160°", "delta_e_kj_per_mol": 0.00}
{"conformer": "2", "shape": "C5-C6-C7-N8 -63°; C6-C7-N8-C9 -77°; C6-C13-N14-C15 -162°", "delta_e_kj_per_mol": 1.71}
{"conformer": "3", "shape": "C5-C6-C7-N8 -56°; C6-C7-N8-C9 -73°; C6-C13-N14-C15 -54°", "delta_e_kj_per_mol": 2.54}
{"conformer": "4", "shape": "C5-C6-C7-N8 -173°; C6-C7-N8-C9 -104°; C6-C13-N14-C15 76°", "delta_e_kj_per_mol": 4.18}

### C[C@H]1CCC[C@H](F)[C@H](C)C1

{"conformer": "1", "shape": "differs in other angles", "delta_e_kj_per_mol": 0.00}
{"conformer": "2", "shape": "differs in other angles", "delta_e_kj_per_mol": 1.31}
{"conformer": "3", "shape": "differs in other angles", "delta_e_kj_per_mol": 6.67}
{"conformer": "4", "shape": "differs in other angles", "delta_e_kj_per_mol": 13.11}
{"conformer": "5", "shape": "differs in other angles", "delta_e_kj_per_mol": 16.33}